## Enthalpies of isomers of C12H13N5O3S2 (calculated, isolated molecules, 298.15 K, from a machine-learned potential, ±0.3 kcal/mol)

{"isomer": "O=C(Oc1cnns1)c1cscc1/N=N/[C@@H]1CCC[C@H]1NO", "enthalpy_above_the_lowest_of_these_kcal_per_mol": 0.0}
{"isomer": "O=C(Oc1cnns1)c1cscc1/N=N/[C@@H]1CCC[C@@H]1NO", "enthalpy_above_the_lowest_of_these_kcal_per_mol": 3.2}
{"isomer": "O=C(Oc1cnns1)c1cscc1/N=N\\[C@@H]1CCC[C@H]1NO", "enthalpy_above_the_lowest_of_these_kcal_per_mol": 7.2}